## Conformers (computed, gas phase, atoms numbered as in the SMILES, hydrogens last, machine-learned potential, ±0.1 kcal/mol)

### COCN(C)/C=C/Cl

conformer,shape,ΔE (kcal/mol)
1,C1-O2-C3-N4 -68°; O2-C3-N4-C5 -60°; C3-N4-C6-C7 -157°,0.00
2,C1-O2-C3-N4 178°; O2-C3-N4-C5 -67°; C3-N4-C6-C7 -151°,1.01
3,C1-O2-C3-N4 -68°; O2-C3-N4-C5 156°; C3-N4-C6-C7 -150°,2.08
4,C1-O2-C3-N4 -179°; O2-C3-N4-C5 71°; C3-N4-C6-C7 3°,2.27

### COCN(C)/C=C\Cl

conformer,shape,ΔE (kcal/mol)
1,C1-O2-C3-N4 67°; O2-C3-N4-C5 61°; C3-N4-C6-C7 162°,0.00
2,C1-O2-C3-N4 -68°; O2-C3-N4-C5 -58°; C3-N4-C6-C7 28°,1.07
3,C1-O2-C3-N4 -177°; O2-C3-N4-C5 68°; C3-N4-C6-C7 169°,1.07
4,C1-O2-C3-N4 175°; O2-C3-N4-C5 71°; C3-N4-C6-C7 -10°,1.21
5,C1-O2-C3-N4 -67°; O2-C3-N4-C5 158°; C3-N4-C6-C7 -171°,1.68